Acidities, computed (gas phase, 298.15 K, machine-learned potential, ±0.6 kcal/mol):

CS(=O)(=O)CCC(CC(F)(F)F)[N+](=O)[O-]

ion formed,atom,deprotonation enthalpy (kcal/mol)
CS(=O)(=O)CC[C-](CC(F)(F)F)[N+](=O)[O-],C,331.7
CS(=O)(=O)[CH-]CC(CC(F)(F)F)[N+](=O)[O-],C,348.9
[CH2-]S(=O)(=O)CCC(CC(F)(F)F)[N+](=O)[O-],C,352.8

CS(=O)(=O)CCC(CC(N)=O)S(C)(=O)=O

ion formed,atom,deprotonation enthalpy (kcal/mol)
CS(=O)(=O)CCC(CC([NH-])=O)S(C)(=O)=O,N,341.4
CS(=O)(=O)CCC([CH-]C(N)=O)S(C)(=O)=O,C,346.6
[CH2-]S(=O)(=O)CCC(CC(N)=O)S(C)(=O)=O,C,350.3
CS(=O)(=O)CC[C-](CC(N)=O)S(C)(=O)=O,C,350.5
[CH2-]S(=O)(=O)C(CCS(C)(=O)=O)CC(N)=O,C,351.6
CS(=O)(=O)[CH-]CC(CC(N)=O)S(C)(=O)=O,C,352.7

CS(=O)(=O)CCC(CN)S(C)(=O)=O

ion formed,atom,deprotonation enthalpy (kcal/mol)
CS(=O)(=O)[CH-]CC(CN)S(C)(=O)=O,C,352.9
[CH2-]S(=O)(=O)C(CN)CCS(C)(=O)=O,C,355.9
CS(=O)(=O)CC[C-](CN)S(C)(=O)=O,C,356.6
CS(=O)(=O)CCC(C[NH-])S(C)(=O)=O,N,373.3

CS(=O)(=O)CCC(C[N+](=O)[O-])C(F)(F)F

ion formed,atom,deprotonation enthalpy (kcal/mol)
CS(=O)(=O)CCC([CH-][N+](=O)[O-])C(F)(F)F,C,334.6
CS(=O)(=O)[CH-]CC(C[N+](=O)[O-])C(F)(F)F,C,351.5
[CH2-]S(=O)(=O)CCC(C[N+](=O)[O-])C(F)(F)F,C,352.7

CS(=O)(=O)CCC(O)CS(C)(=O)=O

ion formed,atom,deprotonation enthalpy (kcal/mol)
CS(=O)(=O)CCC([O-])CS(C)(=O)=O,O,342.6
CS(=O)(=O)[CH-]CC(O)CS(C)(=O)=O,C,352.3
[CH2-]S(=O)(=O)CCC(O)CS(C)(=O)=O,C,353.2
[CH2-]S(=O)(=O)CC(O)CCS(C)(=O)=O,C,353.2
CS(=O)(=O)[CH-]C(O)CCS(C)(=O)=O,C,355.0